Computed vibrations of CC(C)(C)CBc1ccncc1, C10H16BN (gas phase, harmonic):

Harmonic vibrations (cm^-1): 12, 38, 85, 120, 183, 207, 241, 257, 281, 284, 317, 354, 374, 386, 441, 449, 454, 552, 578, 676, 752, 761, 810, 824, 903, 930, 934, 948, 951, 959, 991, 995, 1006, 1007, 1043, 1044, 1087, 1096, 1122, 1145, 1196, 1240, 1245, 1276, 1286, 1309, 1344, 1365, 1398, 1401, 1411, 1431, 1436, 1487, 1491, 1493, 1513, 1513, 1523, 1525, 1581, 1638, 2592, 2970, 3003, 3020, 3023, 3027, 3095, 3096, 3099, 3102, 3106, 3109, 3170, 3172, 3189, 3192
Zero-point energy: 632 kJ/mol
Entropy at 298.15 K (vibrations below 60 cm^-1 counted as 60): 461.1 J/(mol K)
Rotational constants (GHz): 2.490, 0.376, 0.352